Isomers (calculated, gas phase, 298.15 K)

C11H16 (±2 kJ/mol)

isomer: enthalpy above the lowest of these (kJ/mol)
- CC(C)(C)C1C=CC=CC=C1: 0.0
- CC(C)(C)[C@@H]1[C@H]2C=CC=C[C@H]21: 19.4
- C=CC[C@@H]1C=C[C@H](CC)C=C1: 33.8
- C[C@@H]1C=C[C@@H](C2CCC2)C=C1: 48.6

C11H23NO2S (±1 kJ/mol)

- CN(C)[C@H]1CCCCCC[C@@H]1S(C)(=O)=O: 0.0
- CN(C)[C@H]1CCCCCC[C@H]1S(C)(=O)=O: 5.4

C11H12FNO2 (±3 kJ/mol)

- CN(CC=O)C(=O)Cc1ccc(F)cc1: 0.0
- COC[C@H]1C(=O)N[C@@H]1c1ccc(F)cc1: 58.7

C4H10N2SSi (±1.5 kJ/mol)

- C=C(C)NC(=S)N[SiH3]: 0.0
- C=CCNC(=S)N[SiH3]: 24.0
- CS[C@](N)(C#N)C[SiH3]: 91.7
- CSC[C@](N)([SiH3])C#N: 100.4

C14H21N3O3S3 (±1.4 kJ/mol)

- Cn1ncc(OCCOC(=O)[C@H]2SCCC[C@@H]3CCS[C@@H]3S2)n1: 0.0
- Cn1ncc(OCCOC(=O)[C@H]2SCCC[C@H]3CCS[C@@H]3S2)n1: 11.9
- Cn1ncc(OCCOC(=O)[C@H]2SCCC[C@@H]3CCS[C@H]3S2)n1: 15.4
- Cn1ncc(OCCOC(=O)[C@H]2SCCC[C@H]3CCS[C@H]3S2)n1: 27.7

C9H9ClOS2 (±2 kJ/mol)

- O=CCSSCc1ccc(Cl)cc1: 0.0
- S=C(CS)OCc1ccc(Cl)cc1: 33.4

C15H26ClN3O2 (±1.3 kJ/mol)

- COC(=O)[C@]1(N)NCC[C@H]1CN1CC[C@@H]2CC[C@]2(Cl)[C@@H]1C: 0.0
- COC(=O)[C@]1(N)NCC[C@H]1CN1CC[C@H]2CC[C@@]2(Cl)[C@@H]1C: 18.0
- COC(=O)[C@]1(N)NCC[C@H]1CN1CC[C@H]2CC[C@]2(Cl)[C@@H]1C: 45.0
- COC(=O)[C@]1(N)NCC[C@H]1CN1CC[C@H]2CC[C@]2(Cl)[C@H]1C: 51.7

C8H14N2OS (±0.9 kJ/mol)

- C1NC[C@H]2C[C@H]3SCO[C@H]3[C@@H]2N1: 0.0
- C1NC[C@H]2C[C@H]3SCO[C@H]3[C@H]2N1: 10.9
- C1NC[C@H]2C[C@@H]3SCO[C@H]3[C@@H]2N1: 53.9
- C1NC[C@H]2C[C@H]3SCO[C@@H]3[C@@H]2N1: 89.5